Relaxed molecules, calculated positions (Å). Atoms in the order of the SMILES, hydrogens last

## Fn1ccnn1

Bonds of each atom but hydrogen, with their lengths:
F1: N2 1.343
N2: F1 1.343, C3 1.344, N6 1.313
C3: N2 1.344, C4 1.375, H7 1.072
C4: C3 1.375, N5 1.358, H8 1.073
N5: C4 1.358, N6 1.314
N6: N2 1.313, N5 1.314

Angles: F1–N2–C3 125°, F1–N2–N6 119°, C3–N2–N6 115°, N2–C3–C4 101°, C3–C4–N5 109°, C4–N5–N6 109°, N2–N6–N5 105°

atom,x (Å),y (Å),z (Å)
F1,1.772,-1.440,-0.204
N2,0.626,-0.762,-0.030
C3,0.476,0.562,-0.206
C4,-0.857,0.719,0.094
N5,-1.390,-0.488,0.417
N6,-0.456,-1.409,0.337
H7,1.280,1.206,-0.504
H8,-1.451,1.613,0.095

## CC#CC(=O)CCC(C)=O

Bonds of each atom but hydrogen, with their lengths:
C1: C2 1.456, H11 1.089, H12 1.087, H13 1.089
C2: C1 1.456, C3 1.208
C3: C2 1.208, C4 1.451
C4: C3 1.451, O5 1.214, C6 1.510
O5: C4 1.214
C6: C4 1.510, C7 1.515, H14 1.091, H15 1.092
C7: C6 1.515, C8 1.519, H16 1.092, H17 1.089
C8: C7 1.519, C9 1.501, O10 1.210
C9: C8 1.501, H18 1.089, H19 1.085, H20 1.090
O10: C8 1.210

Angles: C1–C2–C3 179°, C2–C3–C4 178°, C3–C4–O5 122°, C3–C4–C6 116°, O5–C4–C6 122°, C4–C6–C7 111°, C6–C7–C8 111°, C7–C8–C9 117°, C7–C8–O10 121°, C9–C8–O10 122°

atom,x (Å),y (Å),z (Å)
C1,3.703,-0.027,2.705
C2,2.529,-0.203,1.862
C3,1.568,-0.366,1.148
C4,0.393,-0.520,0.311
O5,0.320,-1.389,-0.533
C6,-0.727,0.461,0.560
C7,-1.894,0.200,-0.370
C8,-1.533,0.501,-1.814
C9,-2.211,-0.331,-2.864
O10,-0.745,1.378,-2.088
H11,3.417,0.009,3.755
H12,4.405,-0.845,2.564
H13,4.206,0.907,2.459
H14,-1.015,0.388,1.610
H15,-0.328,1.466,0.409
H16,-2.734,0.848,-0.110
H17,-2.237,-0.830,-0.285
H18,-1.814,-1.343,-2.800
H19,-2.020,0.079,-3.850
H20,-3.283,-0.387,-2.676